Distorted molecules, calculated positions (nm) and forces (kJ/mol/nm, ±9). Atoms in the order of the SMILES, hydrogens last

COC(=O)C/C=C\C=O

Energy above the relaxed shape: 39.3 kJ/mol

atom x y z Fx Fy Fz
C1 -0.1135 -0.3179 -0.0752 676 1491 -353
O2 -0.0892 -0.1979 0.0036 -1 -160 -947
C3 -0.0206 -0.1014 -0.0622 -85 -262 144
O4 0.0235 -0.1107 -0.1749 -468 -152 857
C5 -0.0098 0.0183 0.0293 3283 -66 -653
C6 0.0714 0.1282 -0.0384 155 -159 32
C7 0.1064 0.2462 0.0155 -1930 -1403 1997
C8 0.0618 0.2857 0.1561 3219 2285 -3521
O9 0.0006 0.2186 0.2286 -2259 -2130 2504
H10 -0.0188 -0.3591 -0.1015 593 -380 -273
H11 -0.1681 -0.2946 -0.1660 -100 84 47
H12 -0.1655 -0.3829 -0.0125 -846 -849 870
H13 -0.1033 0.0537 0.0526 -2248 649 681
H14 0.0400 -0.0098 0.1254 -524 44 -717
H15 0.1070 0.1052 -0.1386 -125 -20 146
H16 0.1621 0.3156 -0.0369 1036 1214 -975
H17 0.1036 0.3856 0.1846 -376 -186 163

C=C[C@H]1C(=O)OC[C@H]1[C@H]1CO1

Energy above the relaxed shape: 15.4 kJ/mol

atom x y z Fx Fy Fz
C1 0.0369 0.2271 0.1710 -299 175 978
C2 0.0478 0.1009 0.1336 453 -1203 -595
C3 0.0864 0.0605 -0.0070 -454 328 28
C4 0.2004 -0.0402 -0.0148 1112 574 447
O5 0.2947 -0.0470 0.0594 -433 -226 -303
O6 0.1867 -0.1192 -0.1242 513 -28 711
C7 0.0670 -0.0868 -0.1912 -1010 -262 -141
C8 -0.0204 -0.0148 -0.0865 -191 708 -655
C9 -0.0989 -0.1091 -0.0023 39 -921 -158
C10 -0.2347 -0.0799 0.0433 611 -1624 1117
O11 -0.2128 -0.1656 -0.0687 -159 208 -116
H12 0.0508 0.3090 0.1031 134 182 -210
H13 0.0127 0.2506 0.2746 1 43 -334
H14 0.0327 0.0165 0.2025 54 600 -141
H15 0.1159 0.1522 -0.0625 6 -594 183
H16 0.0915 -0.0232 -0.2768 -210 -55 74
H17 0.0209 -0.1809 -0.2238 122 321 -103
H18 -0.0930 0.0510 -0.1350 176 66 -17
H19 -0.0406 -0.1860 0.0482 -79 157 227
H20 -0.2721 -0.1321 0.1335 214 428 -611
H21 -0.2746 0.0150 0.0242 -599 1122 -384